Computed conformers of CO[C@H]1[C@H](F)CCN1CNB(O)O (gas phase, atoms numbered as in the SMILES, hydrogens last, ±0.4 kJ/mol)

{"conformer": "1", "shape": "C1-O2-C3-C4 86°; C7-N8-C9-N10 -72°; N8-C9-N10-B11 111°; C9-N10-B11-O12 2°; N10-B11-O12-H26 179°", "energy_above_the_lowest_kj_per_mol": 0.0}
{"conformer": "2", "shape": "C1-O2-C3-C4 84°; C7-N8-C9-N10 178°; N8-C9-N10-B11 88°; C9-N10-B11-O12 7°; N10-B11-O12-H26 -178°", "energy_above_the_lowest_kj_per_mol": 10.5}
{"conformer": "3", "shape": "C1-O2-C3-C4 85°; C7-N8-C9-N10 -70°; N8-C9-N10-B11 -84°; C9-N10-B11-O12 173°; N10-B11-O12-H26 175°", "energy_above_the_lowest_kj_per_mol": 12.1}
{"conformer": "4", "shape": "C1-O2-C3-C4 81°; C7-N8-C9-N10 64°; N8-C9-N10-B11 93°; C9-N10-B11-O12 -173°; N10-B11-O12-H26 -175°", "energy_above_the_lowest_kj_per_mol": 16.4}